**Effects of one substituent (computed, isolated molecules, 298.15 K)**

Addition of hydrogen cyanide to the carbonyl group with C#N (±3 kJ/mol)

substituent: molecule, product, reaction enthalpy (kJ/mol)
4-cyanophenyl: C=C(C)C(C=O)Cc1ccc(C#N)cc1, C=C(C)C(Cc1ccc(C#N)cc1)C(O)C#N, -53.2
difluoromethyl: C=C(C)C(C=O)CC(F)F, C=C(C)C(CC(F)F)C(O)C#N, -50.3
chloro: C=C(C)C(C=O)CCl, C=C(C)C(CCl)C(O)C#N, -53.5
amino: C=C(C)C(C=O)CN, C=C(C)C(CN)C(O)C#N, -70.3
vinyl: C=CCC(C=O)C(=C)C, C=CCC(C(=C)C)C(O)C#N, -59.3

Bond dissociation enthalpy (±1.9 kJ/mol)

substituent: molecule, product, bond dissociation enthalpy (kJ/mol)
bromo: O=CCNC(=O)CBr, O=[C]NCC=O + [CH2]Br, 364.1
vinyl: C=CCC(=O)NCC=O, [CH2]C=C + O=[C]NCC=O, 310.6
fluoro: O=CCNC(=O)CF, O=[C]NCC=O + [CH2]F, 374.5
carboxy: O=CCNC(=O)CC(=O)O, O=[C]NCC=O + [CH2]C(=O)O, 352.2
4-pyridyl: O=CCNC(=O)Cc1ccncc1, O=[C]NCC=O + [CH2]c1ccncc1, 321.4

Hydrogenation of the C#C bond to C=C with [H][H] (±1.7 kJ/mol)

H: CC#CCN, CC=CCN, -163.6
aminomethyl: NCC#CCCN, NCC=CCCN, -163.7
mercapto: NCC#CCS, NCC=CCS, -174.9
trifluoromethyl: NCC#CCC(F)(F)F, NCC=CCC(F)(F)F, -173.9
acetoxy: CC(=O)OCC#CCN, CC(=O)OCC=CCN, -176.2